## Geometry and vibrations of Cc1nncc(/C=N\c2nnno2)c1OC(F)(F)F, C8H5F3N6O2, computed (gas phase, Å, at the energy minimum)

24
Cc1nncc(/C=N\c2nnno2)c1OC(F)(F)F C8H5F3N6O2
C -1.05 -0.78 -2.57
C 0.21 -0.54 -1.82
N 1.35 -0.92 -2.41
N 2.52 -0.75 -1.81
C 2.56 -0.22 -0.59
C 1.42 0.18 0.12
C 1.61 0.70 1.49
N 0.92 0.47 2.54
C -0.12 -0.43 2.50
N -0.09 -1.67 2.11
N -1.36 -2.12 2.39
N -2.08 -1.24 2.90
O -1.28 -0.07 3.02
C 0.23 0.05 -0.55
O -0.97 0.42 0.04
C -1.35 1.72 -0.10
F -0.46 2.55 0.44
F -1.46 2.06 -1.38
F -2.50 1.87 0.50
H -1.84 -1.13 -1.91
H -0.86 -1.52 -3.34
H -1.40 0.14 -3.05
H 3.54 -0.13 -0.15
H 2.47 1.35 1.63

Harmonic vibrations (cm^-1): 28, 37, 55, 69, 74, 85, 116, 139, 149, 198, 250, 262, 278, 333, 362, 416, 470, 478, 495, 531, 562, 580, 597, 636, 667, 676, 683, 703, 725, 738, 804, 840, 865, 929, 949, 969, 985, 990, 1039, 1046, 1065, 1098, 1107, 1209, 1217, 1231, 1254, 1283, 1319, 1366, 1376, 1415, 1421, 1433, 1468, 1488, 1501, 1548, 1579, 1637, 1715, 3061, 3134, 3140, 3167, 3186
Zero-point energy: 93.2 kcal/mol
Entropy at 298.15 K (vibrations below 60 cm^-1 counted as 60): 536.7 J/(mol K)
Rotational constants (GHz): 0.517, 0.383, 0.310